## Conformers of CS(=O)(=O)/C=C\C=C\Oc1ccccc1, calculated (isolated molecules, atoms numbered as in the SMILES, hydrogens last, machine-learned potential, ±0.1 kcal/mol)

conformer: shape | ΔE (kcal/mol)
- 1: C1-S2-C5-C6 -83°; C5-C6-C7-C8 179°; C7-C8-O9-C10 -1°; C8-O9-C10-C11 101° | 0.00
- 2: C1-S2-C5-C6 83°; C5-C6-C7-C8 -178°; C7-C8-O9-C10 2°; C8-O9-C10-C11 -106° | 0.00
- 3: C1-S2-C5-C6 79°; C5-C6-C7-C8 -178°; C7-C8-O9-C10 0°; C8-O9-C10-C11 81° | 0.00
- 4: C1-S2-C5-C6 89°; C5-C6-C7-C8 -177°; C7-C8-O9-C10 -160°; C8-O9-C10-C11 34° | 0.43